## Conformers, calculated (gas phase, atoms numbered as in the SMILES, hydrogens last, ±0.004 eV)

### O=S(=O)(c1cnsc1)[C@@H]1CNCN1

conformer	shape	ΔE (eV)
1	O1-S2-C4-C5 37°; O1-S2-C9-C10 63°	0.000
2	O1-S2-C4-C5 -169°; O1-S2-C9-C10 -45°	0.010
3	O1-S2-C4-C5 166°; O1-S2-C9-C10 -69°	0.041
4	O1-S2-C4-C5 -150°; O1-S2-C9-C10 65°	0.051
5	O1-S2-C4-C5 -157°; O1-S2-C9-C10 -55°	0.073

### O=S(=O)(c1cnsn1)c1cccc2nccc(F)c12

conformer	shape	ΔE (eV)
1	O1-S2-C4-C5 98°; O1-S2-C9-C10 -6°	0.000
2	O1-S2-C4-C5 67°; O1-S2-C9-C10 6°	0.111
3	O1-S2-C4-C5 139°; O1-S2-C9-C10 117°	0.183

### O=S(=O)(c1cocn1)[C@@H]1CCCCNC1

conformer	shape	ΔE (eV)
1	O1-S2-C4-C5 9°; O1-S2-C9-C10 -39°	0.000
2	O1-S2-C4-C5 -131°; O1-S2-C9-C10 74°	0.058
3	O1-S2-C4-C5 -8°; O1-S2-C9-C10 70°	0.067
4	O1-S2-C4-C5 3°; O1-S2-C9-C10 -175°	0.093